## Calculated geometry (gas phase, Å, at the energy minimum)

21
C7H10O3Si
C 0.0267 -0.4318 -0.7633
H 1.3876 -2.1624 -2.2321
O 1.3606 -0.7448 1.7029
H 0.7262 -0.7170 4.2518
H -1.8923 1.5573 -1.3748
H 0.0216 -0.3772 -2.8533
H -2.4589 2.1769 -3.6813
O -0.1581 0.4852 2.8088
H 0.1244 0.8869 4.7624
C -1.4141 1.0721 -2.2109
C -0.5593 0.0690 0.4998
C -0.4260 0.0400 -1.9549
C 0.3304 -0.1123 1.7377
H 2.7435 -1.1351 -0.5666
O -1.6554 0.5680 0.6325
H 1.6371 0.7414 3.8201
H -1.2685 0.9115 -4.3132
H 1.1500 -2.8674 0.0373
C 0.6442 0.3342 3.9898
C -1.7307 1.4082 -3.4698
Si 1.4109 -1.7026 -0.8229
SMILES: C=C/C=C(/[SiH3])C(=O)C(=O)OC

21
C7H10O3Si
O -0.1436 0.5536 -2.5281
C 0.1048 0.2522 -1.3756
O 1.9541 1.6820 -1.0624
H -0.0839 -1.2969 3.3167
H -2.5708 -1.2854 1.5189
H 3.4982 2.9642 -0.8815
C 3.3225 1.9122 -0.6947
H -1.7955 -1.8242 3.7755
C -1.5352 -1.1377 1.7920
H -2.4682 -1.3583 -2.5071
H 3.4756 1.6728 0.3542
H -3.0355 0.8838 -1.8014
C 1.5391 0.4331 -0.8775
O 2.2046 -0.4594 -0.4163
C -0.6235 -0.6175 0.7938
H 3.9779 1.2957 -1.3033
C -0.9294 -0.3015 -0.4875
C -1.1179 -1.4358 3.0302
H 0.4007 -0.4918 1.1327
Si -2.5883 -0.4465 -1.3587
H -3.5858 -0.9946 -0.4197
SMILES: C=C/C=C(\[SiH3])C(=O)C(=O)OC

20
C7H10O2Si
H -3.3340 -0.5062 -2.5702
H 2.2072 -1.0258 -0.6117
H -1.4508 2.6559 0.9932
H -2.2948 0.6916 2.1532
O -2.5172 0.7229 -0.5091
H 3.8932 0.2742 1.6047
O 0.0580 -1.4858 -1.0326
H -1.6412 -0.7712 -3.0874
C 0.0076 0.2774 0.6068
H 4.5010 -0.8098 0.2361
Si -1.0998 1.3853 1.6466
C -1.8801 -0.1429 -1.0707
C 2.4212 -0.4249 0.2577
H -0.2428 1.7129 2.8122
H 1.6395 0.8624 1.7754
C 1.3297 0.2611 0.9242
C -0.5009 -0.5323 -0.5206
H -2.4099 -1.9477 -2.0534
C 3.6743 -0.3140 0.7228
C -2.3602 -0.8832 -2.2772
SMILES: C=C/C=C(/[SiH3])C(=O)C(C)=O

25
C9H14OSi
C 0.9008 -0.7781 -2.6902
C -0.4561 0.5832 -1.0582
C 0.7018 0.1376 1.9502
Si -1.1070 2.2808 -0.6421
H 0.9468 1.1913 2.0566
H -1.4008 0.5776 1.5423
H 1.6835 0.1312 -4.4294
H -1.7690 -1.5341 2.8202
C -0.6908 -0.5630 -0.1256
H 0.3978 1.3018 -2.8332
C -0.6841 -0.2230 1.3395
H 0.7997 -1.6843 -2.1125
C 0.2862 -0.6537 3.2096
C 0.2538 0.4283 -2.2021
C 1.5961 -0.7698 -3.8357
H 1.0431 -1.2731 3.6837
H -0.1559 0.0035 3.9564
H -0.8859 3.1469 -1.8155
H -0.4180 2.8588 0.5306
H 1.5009 -0.3659 1.4064
H -0.4358 -2.2905 1.9283
H 2.0846 -1.6591 -4.2048
H -2.5492 2.2216 -0.3283
O -0.8457 -1.7057 -0.5126
C -0.7969 -1.3621 2.3663
SMILES: C=C/C=C(/[SiH3])C(=O)C1CCC1

19
C7H10OSi
H 2.0803 -0.8465 2.2448
C 0.2766 1.7413 -0.5221
H 0.9635 1.7544 0.3141
H -1.3663 0.6983 -1.4469
H 3.2173 -1.2132 0.0951
H -1.5927 -3.0114 0.1326
O -0.4110 -0.5306 2.5598
C 1.5457 -0.7936 1.3049
Si -2.1506 -1.6465 0.0610
H 1.6171 -0.9582 -0.7972
H -2.7724 -1.4297 -1.2603
H -3.1577 -1.4884 1.1234
H 1.0060 3.5510 -1.3343
C 0.0931 -0.5436 1.4490
C -0.7753 -0.3982 0.2404
C -0.6677 0.6386 -0.6167
C 2.1595 -0.9988 0.1370
H -0.3731 2.7426 -2.2628
C 0.3076 2.7324 -1.4217
SMILES: C=C/C=C(/[SiH3])C(=O)C=C

27
C8H16OSi2
C 2.3905 -0.7469 0.3305
O -1.3769 -1.7817 1.0927
Si 0.9188 -0.3648 1.4189
H 0.1079 -1.2004 3.5912
H -3.8943 -0.8729 -0.1769
H 2.4034 -1.8029 0.0577
H -0.4014 2.6523 -4.1339
H 0.8541 2.0955 0.9586
C -0.9054 1.2390 -2.6424
H 3.3156 -0.5319 0.8688
C -0.5440 0.5934 -1.3960
H 2.3982 -0.1647 -0.5906
H -2.7194 -2.5903 -1.4122
C 0.8569 1.4558 1.8409
C -1.2460 -0.3569 -0.7368
H 1.8759 -1.1383 3.5529
H 1.7258 1.7247 2.4449
H 0.8056 2.4729 -2.7456
H 1.0061 -2.4458 2.7372
C -0.1263 2.1724 -3.2067
H -3.3593 -0.5524 -2.4841
Si -2.8847 -1.1413 -1.2141
H -0.0356 1.6875 2.4235
H 0.3975 0.9329 -0.9706
C -0.7152 -0.9028 0.5367
H -1.8336 0.9498 -3.1162
C 0.9853 -1.3822 2.9715
SMILES: C=C/C=C(\[SiH3])C(=O)[Si](C)(C)C